Bonds broken and formed (calculated, isolated molecules, 298.15 K, bond dissociation enthalpies in kJ/mol, ±3 kJ/mol):

CCN1CCOC(c2ccccc2)C1 + O → Oc1ccccc1 + CCN1CCOCC1; broken C-C in CCN1CCOC(c2ccccc2)C1 424, O-H in O 496; formed C-O in Oc1ccccc1 466, C-H in CCN1CCOCC1 406; ΔH 920 - 872 = 48 kJ/mol